Calculated deprotonation enthalpies (gas phase, 298.15 K, machine-learned potential, ±0.02 eV)

**CC(=O)C=C(O)[SiH3]**

| ion formed | atom | deprotonation enthalpy (eV) |
| --- | --- | --- |
| CC(=O)C=C([O-])[SiH3] | O | 14.555 |

**CC(=O)C=C(O)c1ccc(C#N)cc1**

| ion formed | atom | deprotonation enthalpy (eV) |
| --- | --- | --- |
| CC(=O)C=C([O-])c1ccc(C#N)cc1 | O | 14.402 |

**CC(=O)C=C(O)c1ccc(C(F)(F)F)cc1**

| ion formed | atom | deprotonation enthalpy (eV) |
| --- | --- | --- |
| CC(=O)C=C([O-])c1ccc(C(F)(F)F)cc1 | O | 14.507 |

**CC(=O)C=C(O)c1ccc(C)cc1**

| ion formed | atom | deprotonation enthalpy (eV) |
| --- | --- | --- |
| CC(=O)C=C([O-])c1ccc(C)cc1 | O | 14.807 |

**CC(=O)C=C(O)c1ccc(F)cc1**

| ion formed | atom | deprotonation enthalpy (eV) |
| --- | --- | --- |
| CC(=O)C=C([O-])c1ccc(F)cc1 | O | 14.667 |

**CC(=O)C=C(O)c1ccc(N)cc1**

| ion formed | atom | deprotonation enthalpy (eV) |
| --- | --- | --- |
| CC(=O)C=C([O-])c1ccc(N)cc1 | O | 14.896 |
| CC(=O)C=C(O)c1ccc([NH-])cc1 | N | 14.990 |